Dissociation curves (calculated, gas phase, molecules kept rigid in the shapes that they have in contact, zero with the same shapes far apart, ±0.1 kcal/mol):

**CC=C=CCN and N#Cc1ccccc1 (benzonitrile), C···C**

distance (Å),interaction energy (kcal/mol)
3.12,-2.8
3.32,-4.2
3.52,-4.5
3.72,-4.3
3.92,-3.9
4.22,-3.1
4.52,-2.4
5.02,-1.6
5.52,-1.0
6.52,-0.5
7.52,-0.3
9.52,-0.1

**CCC(=O)CO and Cc1ccccc1 (toluene), C···C**

distance (Å),interaction energy (kcal/mol)
2.87,-3.0
3.07,-5.5
3.27,-6.0
3.47,-5.7
3.67,-5.0
3.97,-3.9
4.27,-2.9
4.77,-1.8
5.27,-1.1
6.27,-0.5
7.27,-0.2
9.27,-0.1

**N (ammonia) and CF (fluoromethane), N···C**

distance (Å),interaction energy (kcal/mol)
2.98,-0.9
3.18,-2.6
3.38,-3.0
3.58,-2.8
3.78,-2.4
4.08,-1.8
4.38,-1.4
4.88,-0.8
5.38,-0.5
6.38,-0.2
7.38,-0.1
9.38,-0.1

**Nc1ccon1 and C (methane), N···C**

distance (Å),interaction energy (kcal/mol)
3.13,-0.5
3.33,-1.4
3.53,-1.6
3.73,-1.5
3.93,-1.3
4.23,-0.9
4.53,-0.6
5.03,-0.3
5.53,-0.2
6.53,-0.1
7.53,0.0
9.53,0.0

**O=[N+]([O-])CCBr and O=c1cccc[nH]1 (2-pyridone), Br···H**

distance (Å),interaction energy (kcal/mol)
2.21,-5.0
2.41,-8.9
2.61,-9.8
2.81,-9.3
3.01,-8.3
3.31,-6.6
3.61,-5.2
4.11,-3.4
4.61,-2.4
5.61,-1.2
6.61,-0.7
8.61,-0.3

**C#C/C(C)=C/Br and c1cnc[nH]1, Br···N**

distance (Å),interaction energy (kcal/mol)
3.21,-3.1
3.41,-4.9
3.61,-5.4
3.81,-5.1
4.01,-4.6
4.31,-3.7
4.61,-2.8
5.11,-1.8
5.61,-1.2
6.61,-0.5
7.61,-0.3
9.61,-0.1